## Bond lengths and angles (calculated, isolated molecules, atoms numbered as in the SMILES, hydrogens last)

### F[C@H](Cc1ccc(Cl)cc1)Oc1ccccc1

bond: length (Å)
F1-C2: 1.386
C2-C3: 1.512
C3-C4: 1.504
C4:C5: 1.395
C5:C6: 1.389
C6:C7: 1.389
C7-Cl8: 1.731
C7:C9: 1.387
C9:C10: 1.391
C2-O11: 1.381
O11-C12: 1.378
C12:C13: 1.391
C13:C14: 1.387
C14:C15: 1.392
C15:C16: 1.388
C16:C17: 1.393
C10:C4: 1.393
C17:C12: 1.390

angle: value (degrees)
F1-C2-C3: 108.4
F1-C2-O11: 109.7
C3-C2-O11: 108.5
C2-C3-C4: 111.9
C3-C4-C5: 120.8
C3-C4-C10: 120.6
C5-C4-C10: 118.6
C4-C5-C6: 121.0
C5-C6-C7: 119.2
C6-C7-Cl8: 119.4
C6-C7-C9: 121.0
Cl8-C7-C9: 119.5
C7-C9-C10: 119.0
C9-C10-C4: 121.2

### F[C@H](Cc1ccc(Cl)cc1)c1cccs1

bond: length (Å)
F1-C2: 1.394
C2-C3: 1.526
C3-C4: 1.503
C4:C5: 1.394
C5:C6: 1.390
C6:C7: 1.388
C7-Cl8: 1.732
C7:C9: 1.388
C9:C10: 1.389
C2-C11: 1.490
C11:C12: 1.366
C12:C13: 1.422
C13:C14: 1.365
C14:S15: 1.712
C10:C4: 1.395
S15:C11: 1.720

angle: value (degrees)
F1-C2-C3: 107.4
F1-C2-C11: 109.8
C3-C2-C11: 113.7
C2-C3-C4: 111.6
C3-C4-C5: 120.4
C3-C4-C10: 121.0
C5-C4-C10: 118.6
C4-C5-C6: 121.2
C5-C6-C7: 119.0
C6-C7-Cl8: 119.5
C6-C7-C9: 121.1
Cl8-C7-C9: 119.5
C7-C9-C10: 119.2
C9-C10-C4: 121.0

### F[C@H](Cc1ccccc1)[C@H]1CO1

bond: length (Å)
F1-C2: 1.389
C2-C3: 1.521
C3-C4: 1.505
C4:C5: 1.395
C5:C6: 1.391
C6:C7: 1.391
C7:C8: 1.391
C8:C9: 1.391
C2-C10: 1.503
C10-C11: 1.459
C11-O12: 1.435
C9:C4: 1.395
O12-C10: 1.426

angle: value (degrees)
F1-C2-C3: 107.9
F1-C2-C10: 109.9
C3-C2-C10: 112.4
C2-C3-C4: 111.8
C3-C4-C5: 120.6
C3-C4-C9: 120.6
C5-C4-C9: 118.8
C4-C5-C6: 120.7
C5-C6-C7: 120.0
C6-C7-C8: 119.7
C7-C8-C9: 120.1
C8-C9-C4: 120.6
C2-C10-C11: 122.2
C2-C10-O12: 116.0

### F[C@H](Cc1ccccc1)[C@@H]1CO1

bond: length (Å)
F1-C2: 1.393
C2-C3: 1.520
C3-C4: 1.504
C4:C5: 1.395
C5:C6: 1.391
C6:C7: 1.390
C7:C8: 1.391
C8:C9: 1.390
C2-C10: 1.500
C10-C11: 1.458
C11-O12: 1.434
C9:C4: 1.395
O12-C10: 1.428

angle: value (degrees)
F1-C2-C3: 109.3
F1-C2-C10: 107.7
C3-C2-C10: 113.2
C2-C3-C4: 113.7
C3-C4-C5: 120.4
C3-C4-C9: 120.8
C5-C4-C9: 118.8
C4-C5-C6: 120.7
C5-C6-C7: 120.0
C6-C7-C8: 119.7
C7-C8-C9: 120.2
C8-C9-C4: 120.6
C2-C10-C11: 120.8
C2-C10-O12: 113.6

### F[C@H](Cc1ccccc1)Oc1ccccc1

bond: length (Å)
F1-C2: 1.387
C2-C3: 1.511
C3-C4: 1.504
C4:C5: 1.394
C5:C6: 1.391
C6:C7: 1.390
C7:C8: 1.391
C8:C9: 1.390
C2-O10: 1.381
O10-C11: 1.377
C11:C12: 1.391
C12:C13: 1.387
C13:C14: 1.392
C14:C15: 1.388
C15:C16: 1.393
C9:C4: 1.395
C16:C11: 1.390

angle: value (degrees)
F1-C2-C3: 108.5
F1-C2-O10: 109.5
C3-C2-O10: 108.7
C2-C3-C4: 112.1
C3-C4-C5: 120.4
C3-C4-C9: 120.8
C5-C4-C9: 118.8
C4-C5-C6: 120.8
C5-C6-C7: 120.0
C6-C7-C8: 119.7
C7-C8-C9: 120.2
C8-C9-C4: 120.6
C2-O10-C11: 117.8
O10-C11-C12: 115.6

### F[C@H](Cc1ccccc1)c1ccccc1

bond: length (Å)
F1-C2: 1.394
C2-C3: 1.527
C3-C4: 1.503
C4:C5: 1.394
C5:C6: 1.390
C6:C7: 1.391
C7:C8: 1.391
C8:C9: 1.390
C2-C10: 1.501
C10:C11: 1.394
C11:C12: 1.390
C12:C13: 1.392
C13:C14: 1.390
C14:C15: 1.391
C9:C4: 1.395
C15:C10: 1.392

angle: value (degrees)
F1-C2-C3: 107.3
F1-C2-C10: 109.7
C3-C2-C10: 112.9
C2-C3-C4: 111.5
C3-C4-C5: 120.9
C3-C4-C9: 120.3
C5-C4-C9: 118.7
C4-C5-C6: 120.7
C5-C6-C7: 120.1
C6-C7-C8: 119.7
C7-C8-C9: 120.0
C8-C9-C4: 120.8
C2-C10-C11: 120.4
C2-C10-C15: 120.0